Enthalpies of homolysis, computed (isolated molecules, 298.15 K, some bonds left out, from a machine-learned potential, ±0.5 kcal/mol)

**CS(=O)(=O)C(N)C(=O)OCCO**

bond  radicals formed                     enthalpy of homolysis (kcal/mol)
O-H   CS(=O)(=O)C(N)C(=O)OCC[O] + [H]     106.9
N-H   CS(=O)(=O)C([NH])C(=O)OCCO + [H]    102.2
C-O   CS(=O)(=O)C(N)[C]=O + [O]CCO        102.2
C-H   CS(=O)(=O)C(N)C(=O)O[CH]CO + [H]    100.4
C-O   [CH2]COC(=O)C(N)S(C)(=O)=O + [OH]   96.0
C-O   CS(=O)(=O)C(N)C([O])=O + [CH2]CO    93.9
C-H   CS(=O)(=O)C(N)C(=O)OC[CH]O + [H]    92.1
C-C   [CH2]OC(=O)C(N)S(C)(=O)=O + [CH2]O  88.6
C-N   CS(=O)(=O)[CH]C(=O)OCCO + [NH2]     87.3
C-C   CS(=O)(=O)[CH]N + O=[C]OCCO         81.6
C-H   CS(=O)(=O)[C](N)C(=O)OCCO + [H]     81.5
C-S   C[S](=O)=O + N[CH]C(=O)OCCO         51.5

**CS(=O)(=O)C(N)C(=O)OCCc1ccccc1**

bond  radicals formed                            enthalpy of homolysis (kcal/mol)
C-H   CS(=O)(=O)C(N)C(=O)OCCc1cc[c]cc1 + [H]     113.0
C-H   CS(=O)(=O)C(N)C(=O)OCCc1[c]cccc1 + [H]     112.7
C-H   CS(=O)(=O)C(N)C(=O)OCCc1c[c]ccc1 + [H]     111.7
C-H   [CH2]S(=O)(=O)C(N)C(=O)OCCc1ccccc1 + [H]   104.5
C-C   [CH2]COC(=O)C(N)S(C)(=O)=O + [c]1ccccc1    104.5
N-H   CS(=O)(=O)C([NH])C(=O)OCCc1ccccc1 + [H]    103.7
C-O   CS(=O)(=O)C(N)[C]=O + [O]CCc1ccccc1        102.8
C-H   CS(=O)(=O)C(N)C(=O)O[CH]Cc1ccccc1 + [H]    99.5
C-O   CS(=O)(=O)C(N)C([O])=O + [CH2]Cc1ccccc1    94.1
C-H   CS(=O)(=O)C(N)C(=O)OC[CH]c1ccccc1 + [H]    88.8
C-N   CS(=O)(=O)[CH]C(=O)OCCc1ccccc1 + [NH2]     87.0
C-C   CS(=O)(=O)[CH]N + O=[C]OCCc1ccccc1         81.6
C-H   CS(=O)(=O)[C](N)C(=O)OCCc1ccccc1 + [H]     79.6
C-C   [CH2]OC(=O)C(N)S(C)(=O)=O + [CH2]c1ccccc1  79.4
C-S   C[S](=O)=O + N[CH]C(=O)OCCc1ccccc1         51.7

**CS(=O)(=O)C(N)C(=O)OCCl**

bond  radicals formed                    enthalpy of homolysis (kcal/mol)
N-H   CS(=O)(=O)C([NH])C(=O)OCCl + [H]   105.2
C-H   [CH2]S(=O)(=O)C(N)C(=O)OCCl + [H]  104.5
C-H   CS(=O)(=O)C(N)C(=O)O[CH]Cl + [H]   98.8
C-O   CS(=O)(=O)C(N)[C]=O + [O]CCl       97.2
C-O   CS(=O)(=O)C(N)C([O])=O + [CH2]Cl   88.2
C-N   CS(=O)(=O)[CH]C(=O)OCCl + [NH2]    86.7
C-Cl  [CH2]OC(=O)C(N)S(C)(=O)=O + [Cl]   82.2
C-C   CS(=O)(=O)[CH]N + O=[C]OCCl        80.8
C-H   CS(=O)(=O)[C](N)C(=O)OCCl + [H]    79.7
C-S   C[S](=O)=O + N[CH]C(=O)OCCl        50.6

**CS(=O)(=O)C(N)C(=O)OCS**

bond  radicals formed                   enthalpy of homolysis (kcal/mol)
N-H   CS(=O)(=O)C([NH])C(=O)OCS + [H]   105.8
C-H   [CH2]S(=O)(=O)C(N)C(=O)OCS + [H]  104.4
C-O   CS(=O)(=O)C(N)[C]=O + [O]CS       101.1
C-H   CS(=O)(=O)C(N)C(=O)O[CH]S + [H]   97.7
S-H   CS(=O)(=O)C(N)C(=O)OC[S] + [H]    88.1
C-N   CS(=O)(=O)[CH]C(=O)OCS + [NH2]    87.5
C-O   CS(=O)(=O)C(N)C([O])=O + [CH2]S   86.2
C-C   CS(=O)(=O)[CH]N + O=[C]OCS        81.7
C-H   CS(=O)(=O)[C](N)C(=O)OCS + [H]    81.5
C-S   [CH2]OC(=O)C(N)S(C)(=O)=O + [SH]  75.3
C-S   C[S](=O)=O + N[CH]C(=O)OCS        50.5

**CS(=O)(=O)COC(=O)C(N)C#N**

bond  radicals formed                     enthalpy of homolysis (kcal/mol)
C-H   [CH2]S(=O)(=O)COC(=O)C(N)C#N + [H]  104.9
N-H   CS(=O)(=O)COC(=O)C([NH])C#N + [H]   103.6
C-H   CS(=O)(=O)[CH]OC(=O)C(N)C#N + [H]   102.0
C-O   CS(=O)(=O)C[O] + N#CC(N)[C]=O       100.3
C-C   CS(=O)(=O)COC(=O)[CH]N + [C]#N      93.6
C-N   CS(=O)(=O)COC(=O)[CH]C#N + [NH2]    76.2
C-C   CS(=O)(=O)CO[C]=O + N#C[CH]N        74.1
C-S   [CH3] + N#CC(N)C(=O)OC[S](=O)=O     73.3
C-H   CS(=O)(=O)COC(=O)[C](N)C#N + [H]    73.0
C-S   C[S](=O)=O + [CH2]OC(=O)C(N)C#N     67.4

**CS(=O)(=O)COC(=O)C(N)C(=O)O**

bond  radicals formed                        enthalpy of homolysis (kcal/mol)
C-O   CS(=O)(=O)COC(=O)C(N)[C]=O + [OH]      111.7
C-H   [CH2]S(=O)(=O)COC(=O)C(N)C(=O)O + [H]  104.8
N-H   CS(=O)(=O)COC(=O)C([NH])C(=O)O + [H]   104.1
C-O   CS(=O)(=O)C[O] + NC([C]=O)C(=O)O       101.3
C-H   CS(=O)(=O)[CH]OC(=O)C(N)C(=O)O + [H]   100.4
C-O   [CH2]S(C)(=O)=O + NC(C([O])=O)C(=O)O   90.5
C-N   CS(=O)(=O)COC(=O)[CH]C(=O)O + [NH2]    85.1
C-H   CS(=O)(=O)COC(=O)[C](N)C(=O)O + [H]    77.7
C-S   [CH3] + NC(C(=O)O)C(=O)OC[S](=O)=O     74.0
C-C   CS(=O)(=O)CO[C]=O + N[CH]C(=O)O        74.0
C-C   CS(=O)(=O)COC(=O)[CH]N + O=[C]O        70.8
C-S   C[S](=O)=O + [CH2]OC(=O)C(N)C(=O)O     68.9